## Conformers of Nc1ccc(/C=C/[C@@H](Br)C=O)cc1, calculated (gas phase, atoms numbered as in the SMILES, hydrogens last, ±0.4 kJ/mol)

{"conformer": "1", "shape": "H14-N1-C2-C3 -26°; C4-C5-C6-C7 5°; C6-C7-C8-Br9 118°; C7-C8-C10-O11 124°", "delta_e_kj_per_mol": 0.0}
{"conformer": "2", "shape": "H14-N1-C2-C3 26°; C4-C5-C6-C7 178°; C6-C7-C8-Br9 109°; C7-C8-C10-O11 -1°", "delta_e_kj_per_mol": 0.7}
{"conformer": "3", "shape": "H14-N1-C2-C3 -157°; C4-C5-C6-C7 -171°; C6-C7-C8-Br9 -14°; C7-C8-C10-O11 110°", "delta_e_kj_per_mol": 5.1}
{"conformer": "4", "shape": "H14-N1-C2-C3 -157°; C4-C5-C6-C7 -171°; C6-C7-C8-Br9 13°; C7-C8-C10-O11 7°", "delta_e_kj_per_mol": 9.8}